**Bond lengths and angles of CC(=O)COCOCc1ccc(Cl)cc1, computed (gas phase, atoms numbered as in the SMILES, hydrogens last)**

| bond | length (Å) |
| --- | --- |
| C1-C2 | 1.502 |
| C2=O3 | 1.209 |
| C2-C4 | 1.525 |
| C4-O5 | 1.406 |
| O5-C6 | 1.403 |
| C6-O7 | 1.395 |
| O7-C8 | 1.433 |
| C8-C9 | 1.497 |
| C9:C10 | 1.392 |
| C10:C11 | 1.392 |
| C11:C12 | 1.387 |
| C12-Cl13 | 1.733 |
| C12:C14 | 1.390 |
| C14:C15 | 1.388 |
| C15:C9 | 1.395 |

| angle | value (degrees) |
| --- | --- |
| C1-C2-O3 | 122.9 |
| C1-C2-C4 | 115.9 |
| O3-C2-C4 | 121.2 |
| C2-C4-O5 | 113.4 |
| C4-O5-C6 | 111.5 |
| O5-C6-O7 | 113.2 |
| C6-O7-C8 | 112.9 |
| O7-C8-C9 | 108.0 |
| C8-C9-C10 | 120.8 |
| C8-C9-C15 | 120.1 |
| C10-C9-C15 | 119.1 |
| C9-C10-C11 | 120.7 |
| C10-C11-C12 | 119.1 |
| C11-C12-Cl13 | 119.5 |